Enthalpies of isomers of C3H8O3S (computed, gas phase, 298.15 K, from a machine-learned potential, ±0.3 kcal/mol)

isomer: enthalpy above the lowest of these (kcal/mol)
CS(=O)(=O)CCO: 12.5
CCCS(=O)(=O)O: 0.0
C[S@](=O)C(C)(O)O: 13.1
OC(O)[C@H](O)CS: 2.7